Vibrations, calculated (gas phase, harmonic):

Cc1ccc(C(=O)c2cc(Sc3cc[nH]n3)cnn2)nn1, C13H10N6OS:

Harmonic vibrations (cm^-1): 16, 25, 34, 36, 44, 54, 64, 112, 140, 157, 198, 209, 274, 299, 301, 309, 352, 362, 402, 418, 458, 476, 482, 519, 564, 598, 628, 661, 666, 700, 714, 730, 765, 776, 779, 800, 839, 864, 878, 907, 941, 944, 969, 979, 1001, 1005, 1029, 1065, 1067, 1068, 1096, 1101, 1116, 1128, 1175, 1205, 1209, 1236, 1260, 1264, 1316, 1367, 1370, 1400, 1416, 1426, 1451, 1466, 1489, 1496, 1496, 1546, 1562, 1598, 1605, 1630, 1736, 3047, 3113, 3160, 3181, 3191, 3213, 3215, 3268, 3287, 3676
Zero-point energy: 138.9 kcal/mol
Entropy at 298.15 K (vibrations below 60 cm^-1 counted as 60): 587.5 J/(mol K)
Rotational constants (GHz): 0.626, 0.135, 0.121

Cc1ccc(C(=O)c2cccc(S(N)(=O)=O)c2)c2c1C[C@H](CN)C2, C18H20N2O3S:

Harmonic vibrations (cm^-1): 14, 18, 30, 45, 70, 91, 97, 111, 116, 129, 140, 160, 167, 195, 207, 241, 246, 268, 288, 289, 295, 314, 344, 364, 398, 402, 431, 444, 473, 492, 508, 522, 528, 554, 567, 579, 627, 628, 634, 682, 697, 713, 728, 769, 784, 827, 843, 844, 858, 875, 902, 913, 922, 940, 954, 964, 976, 1012, 1014, 1020, 1028, 1056, 1070, 1077, 1081, 1092, 1108, 1126, 1145, 1162, 1177, 1183, 1191, 1196, 1204, 1227, 1243, 1275, 1281, 1294, 1301, 1324, 1332, 1342, 1344, 1362, 1384, 1414, 1417, 1436, 1442, 1448, 1476, 1488, 1494, 1500, 1510, 1515, 1530, 1590, 1623, 1625, 1644, 1647, 1661, 1710, 2964, 2990, 3030, 3035, 3047, 3071, 3084, 3097, 3105, 3128, 3174, 3193, 3195, 3203, 3209, 3218, 3504, 3537, 3589, 3652
Zero-point energy: 223.1 kcal/mol
Entropy at 298.15 K (vibrations below 60 cm^-1 counted as 60): 658.8 J/(mol K)
Rotational constants (GHz): 0.396, 0.107, 0.097

Cc1ccc(C(C)(C)C)c(F)c1, C11H15F:

Harmonic vibrations (cm^-1): 23, 71, 91, 198, 207, 217, 255, 259, 276, 302, 337, 345, 364, 403, 421, 490, 500, 520, 577, 602, 666, 741, 749, 832, 854, 883, 948, 957, 962, 966, 971, 1026, 1050, 1059, 1064, 1107, 1168, 1180, 1239, 1247, 1276, 1300, 1317, 1320, 1400, 1400, 1418, 1428, 1447, 1487, 1497, 1498, 1498, 1501, 1512, 1516, 1531, 1547, 1616, 1674, 3030, 3033, 3036, 3040, 3102, 3103, 3107, 3110, 3112, 3130, 3140, 3144, 3179, 3194, 3217
Zero-point energy: 145.8 kcal/mol
Entropy at 298.15 K (vibrations below 60 cm^-1 counted as 60): 450.6 J/(mol K)
Rotational constants (GHz): 1.759, 0.638, 0.524

Cc1ccc([C@H](C)[C@]2(S(C)(=O)=O)CSCc3nc[nH]c32)cn1, C15H19N3O2S2:

Harmonic vibrations (cm^-1): 22, 34, 62, 67, 79, 84, 99, 133, 152, 171, 176, 194, 212, 243, 255, 256, 278, 279, 301, 317, 334, 360, 365, 385, 411, 418, 444, 469, 509, 516, 560, 566, 593, 622, 652, 685, 686, 708, 741, 746, 759, 781, 787, 795, 838, 846, 851, 886, 934, 955, 963, 979, 981, 986, 990, 1003, 1010, 1041, 1064, 1065, 1099, 1121, 1135, 1145, 1161, 1163, 1178, 1220, 1227, 1255, 1269, 1284, 1285, 1308, 1319, 1332, 1340, 1347, 1356, 1361, 1392, 1416, 1420, 1432, 1448, 1458, 1463, 1471, 1478, 1485, 1497, 1507, 1510, 1518, 1526, 1613, 1638, 1647, 3049, 3050, 3051, 3060, 3062, 3070, 3122, 3122, 3123, 3129, 3139, 3155, 3164, 3167, 3182, 3184, 3199, 3264, 3621
Zero-point energy: 206.5 kcal/mol
Entropy at 298.15 K (vibrations below 60 cm^-1 counted as 60): 621.2 J/(mol K)
Rotational constants (GHz): 0.388, 0.206, 0.187

Cc1ccc([C@H](C)CCO)[nH]1, C9H15NO:

Harmonic vibrations (cm^-1): 57, 89, 110, 115, 158, 187, 238, 254, 272, 284, 292, 338, 412, 459, 554, 588, 617, 652, 677, 708, 784, 835, 837, 864, 958, 981, 1004, 1007, 1010, 1052, 1066, 1071, 1091, 1125, 1140, 1178, 1218, 1260, 1280, 1293, 1333, 1359, 1379, 1391, 1414, 1419, 1428, 1447, 1468, 1480, 1492, 1501, 1510, 1515, 1521, 1561, 1642, 3009, 3025, 3032, 3037, 3039, 3062, 3089, 3108, 3118, 3125, 3133, 3240, 3255, 3618, 3842
Zero-point energy: 144.0 kcal/mol
Entropy at 298.15 K (vibrations below 60 cm^-1 counted as 60): 444.7 J/(mol K)
Rotational constants (GHz): 1.512, 0.862, 0.609